Effects of one substituent, computed (gas phase, 298.15 K, machine-learned potential, ±2 kJ/mol)

Bond dissociation enthalpy

substituent: molecule; product; bond dissociation enthalpy (kJ/mol)
bromo: Fc1cccnc1Br; Fc1[c]ccnc1Br + [H]; 481
amino: Nc1ncccc1F; Nc1ncc[c]c1F + [H]; 480
acetoxy: CC(=O)Oc1ncccc1F; CC(=O)Oc1ncc[c]c1F + [H]; 482
tert-butyl: CC(C)(C)c1ncccc1F; CC(C)(C)c1ncc[c]c1F + [H]; 479
benzyl: Fc1cccnc1Cc1ccccc1; Fc1[c]ccnc1Cc1ccccc1 + [H]; 479

Deprotonation enthalpy

substituent: molecule; product; deprotonation enthalpy (kJ/mol)
cyclopropyl: O=C(NCC1CC1)NCC(F)(F)F; O=C([N-]CC(F)(F)F)NCC1CC1; 1460
vinyl: C=CCNC(=O)NCC(F)(F)F; C=CCNC(=O)[N-]CC(F)(F)F; 1453
methylsulfonyl: CS(=O)(=O)CNC(=O)NCC(F)(F)F; CS(=O)(=O)CNC(=O)[N-]CC(F)(F)F; 1402
fluoro: O=C(NCF)NCC(F)(F)F; O=C([N-]CC(F)(F)F)NCF; 1430
aminomethyl: NCCNC(=O)NCC(F)(F)F; NCCNC(=O)[N-]CC(F)(F)F; 1454

Proton affinity

substituent: molecule; product; proton affinity (kJ/mol)
acetoxy: CC(=O)Oc1ccno1; CC(=O)Oc1cc[nH+]o1; 869
methoxycarbonyl: COC(=O)c1ccno1; COC(=O)c1cc[nH+]o1; 838
carboxy: O=C(O)c1ccno1; O=C(O)c1cc[nH+]o1; 825
chloromethyl: ClCc1ccno1; ClCc1cc[nH+]o1; 848
aminomethyl: NCc1ccno1; NCc1cc[nH+]o1; 877